**Electron affinities of radicals (calculated, gas phase, 298.15 K, machine-learned potential, ±0.5 kcal/mol)**

{"radical": "FC(F)(F)C1CC[N]1", "anion": "FC(F)(F)C1CC[N-]1", "electron_affinity_kcal_per_mol": 28.8}